Computed enthalpies of homolysis (gas phase, 298.15 K, from a machine-learned potential, ±0.5 kcal/mol)

NC(=O)Nc1ccc(N)cc1:

bond: radicals formed; enthalpy of homolysis (kcal/mol)
C-N: N[C]=O + [NH]c1ccc(N)cc1; 77.8
N-H: NC(=O)[N]c1ccc(N)cc1 + [H]; 87.4
N-H: [NH]c1ccc(NC(N)=O)cc1 + [H]; 89.1
C-N: [NH2] + Nc1ccc(N[C]=O)cc1; 96.3
C-N: NC(=O)Nc1cc[c]cc1 + [NH2]; 104.4
N-H: [NH]C(=O)Nc1ccc(N)cc1 + [H]; 105.4
C-N: [NH]C(N)=O + Nc1cc[c]cc1; 106.1
C-H: NC(=O)Nc1c[c]c(N)cc1 + [H]; 113.2
C-H: NC(=O)Nc1[c]cc(N)cc1 + [H]; 113.6

CC(C)c1cscc1O:

C-C: [CH3] + C[CH]c1cscc1O; 76.3
O-H: CC(C)c1cscc1[O] + [H]; 80.3
C-H: C[C](C)c1cscc1O + [H]; 96.8
C-H: [CH2]C(C)c1cscc1O + [H]; 102.2
C-C: C[CH]C + Oc1[c]csc1; 104.4
C-O: CC(C)c1[c]csc1 + [OH]; 110.5
C-H: CC(C)c1[c]scc1O + [H]; 117.6
C-H: CC(C)c1cs[c]c1O + [H]; 118.4

Cc1ccc2cccc(Cc3ccccc3)c2c1:

C-H: Cc1ccc2cccc([CH]c3ccccc3)c2c1 + [H]; 83.7
C-H: [CH2]c1ccc2cccc(Cc3ccccc3)c2c1 + [H]; 88.7
C-C: [CH2]c1cccc2ccc(C)cc12 + [c]1ccccc1; 90.1
C-C: Cc1ccc2ccc[c]c2c1 + [CH2]c1ccccc1; 91.3
C-C: [CH3] + [c]1ccc2cccc(Cc3ccccc3)c2c1; 103.7
C-H: Cc1[c]c2c(Cc3ccccc3)cccc2cc1 + [H]; 112.1
C-H: Cc1ccc2cccc(Cc3c[c]ccc3)c2c1 + [H]; 112.4
C-H: Cc1ccc2cccc(Cc3[c]cccc3)c2c1 + [H]; 112.4
C-H: Cc1ccc2cc[c]c(Cc3ccccc3)c2c1 + [H]; 112.5
C-H: Cc1[c]cc2cccc(Cc3ccccc3)c2c1 + [H]; 112.5
C-H: Cc1ccc2c[c]cc(Cc3ccccc3)c2c1 + [H]; 112.7
C-H: Cc1c[c]c2cccc(Cc3ccccc3)c2c1 + [H]; 112.8
C-H: Cc1ccc2cccc(Cc3cc[c]cc3)c2c1 + [H]; 112.8
C-H: Cc1ccc2[c]ccc(Cc3ccccc3)c2c1 + [H]; 113.1

NCC1CCC2NCNCC2C1:

C-C: [CH2]N + [CH]1CCC2NCNCC2C1; 82.8
C-N: [NH2] + [CH2]C1CCC2NCNCC2C1; 85.7
C-H: NCC1CC[C]2NCNCC2C1 + [H]; 92.5
C-H: N[CH]C1CCC2NCNCC2C1 + [H]; 93.1
C-H: NCC1CCC2N[CH]NCC2C1 + [H]; 93.6
N-H: NCC1CCC2[N]CNCC2C1 + [H]; 96.5
N-H: NCC1CCC2NC[N]CC2C1 + [H]; 97.3
C-H: NC[C]1CCC2NCNCC2C1 + [H]; 98.3
C-H: NCC1[CH]CC2NCNCC2C1 + [H]; 98.8
N-H: [NH]CC1CCC2NCNCC2C1 + [H]; 99.1
C-H: NCC1CCC2NCN[CH]C2C1 + [H]; 99.2
C-H: NCC1[CH]C2CNCNC2CC1 + [H]; 99.3
C-H: NCC1CCC2NCNC[C]2C1 + [H]; 99.6
C-H: NCC1C[CH]C2NCNCC2C1 + [H]; 101.1